**Computed conformers (isolated molecules, atoms numbered as in the SMILES, hydrogens last, from a machine-learned potential, ±0.4 kJ/mol)**

N#C[C@H]1CCC[C@H]2NCN(/C=N\O)[C@@H]12:

| conformer | shape | relative energy (kJ/mol) |
| --- | --- | --- |
| 1 | C9-N10-C11-N12 -178°; C11-N12-O13-H27 177°; C2 on C3 axial; N8 on C7 axial; N10 on C14 equatorial | 0.00 |
| 2 | C9-N10-C11-N12 35°; C11-N12-O13-H27 178°; C2 on C3 axial; N8 on C7 axial; N10 on C14 equatorial | 7.47 |
| 3 | C9-N10-C11-N12 -179°; C11-N12-O13-H27 178°; C2 on C3 axial; N8 on C7 axial; N10 on C14 equatorial | 11.10 |
| 4 | C9-N10-C11-N12 -173°; C11-N12-O13-H27 -178° | 11.32 |
| 5 | C9-N10-C11-N12 46°; C11-N12-O13-H27 176°; C2 on C3 equatorial; N8 on C7 equatorial; N10 on C14 axial | 13.01 |

N#C[C@H]1CCC[C@@H]2NCN(/C=N/O)[C@H]12:

| conformer | shape | relative energy (kJ/mol) |
| --- | --- | --- |
| 1 | C9-N10-C11-N12 -14°; C11-N12-O13-H27 178°; C2 on C3 equatorial; N8 on C7 axial; N10 on C14 equatorial | 0.00 |
| 2 | C9-N10-C11-N12 152°; C11-N12-O13-H27 179° | 4.95 |
| 3 | C9-N10-C11-N12 151°; C11-N12-O13-H27 177°; C2 on C3 axial; N8 on C7 equatorial; N10 on C14 axial | 5.57 |
| 4 | C9-N10-C11-N12 152°; C11-N12-O13-H27 -172°; C2 on C3 equatorial; N8 on C7 axial; N10 on C14 equatorial | 7.10 |
| 5 | C9-N10-C11-N12 -14°; C11-N12-O13-H27 180° | 9.09 |

CN(C)[C@H]1N[C@H](Cc2nsc(F)n2)N[C@H]2NC[C@H]([N+](=O)[O-])[C@]21N:

| conformer | shape | relative energy (kJ/mol) |
| --- | --- | --- |
| 1 | C1-N2-C4-N5 -32°; N5-C6-C7-C8 53°; C6-C7-C8-N9 -112°; C17-C18-N19-O20 137°; C18-C22-N23-H41 83°; N2 on C4 equatorial; C7 on C6 axial; N16 on C15 equatorial; C18 on C22 axial; N23 on C22 equatorial; hydrogen bond N23-H···O21 2.22 Å | 0.00 |
| 2 | C1-N2-C4-N5 -25°; N5-C6-C7-C8 -178°; C6-C7-C8-N9 -76°; C17-C18-N19-O20 -43°; C18-C22-N23-H41 70°; N2 on C4 equatorial; C7 on C6 axial; N16 on C15 equatorial; C18 on C22 axial; N23 on C22 equatorial | 6.03 |
| 3 | C1-N2-C4-N5 -26°; N5-C6-C7-C8 63°; C6-C7-C8-N9 -89°; C17-C18-N19-O20 -43°; C18-C22-N23-H41 72°; N2 on C4 equatorial; C7 on C6 axial; N16 on C15 equatorial; C18 on C22 axial; N23 on C22 equatorial | 6.47 |
| 4 | C1-N2-C4-N5 -24°; N5-C6-C7-C8 63°; C6-C7-C8-N9 -86°; C17-C18-N19-O20 -64°; C18-C22-N23-H41 171°; N2 on C4 equatorial; C7 on C6 axial; N16 on C15 equatorial; C18 on C22 axial; N23 on C22 equatorial; hydrogen bond N23-H···O20 2.13 Å | 11.07 |
| 5 | C1-N2-C4-N5 164°; N5-C6-C7-C8 -177°; C6-C7-C8-N9 -76°; C17-C18-N19-O20 -92°; C18-C22-N23-H41 50°; N2 on C4 equatorial; C7 on C6 axial; N16 on C15 equatorial; C18 on C22 axial; N23 on C22 equatorial; hydrogen bond N23-H···O20 2.14 Å | 16.42 |